# Calculated conformers (gas phase, atoms numbered as in the SMILES, hydrogens last, machine-learned potential, ±0.1 kcal/mol)

## CC(=O)NN1C[C@H](O)CC1=O

| conformer | shape | energy above the lowest (kcal/mol) |
| --- | --- | --- |
| 1 | C1-C2-N4-N5 -166°; C2-N4-N5-C6 -82°; C6-C7-O8-H19 -56° | 0.00 |
| 2 | C1-C2-N4-N5 -166°; C2-N4-N5-C6 -84°; C6-C7-O8-H19 -173° | 0.17 |
| 3 | C1-C2-N4-N5 -165°; C2-N4-N5-C6 -83°; C6-C7-O8-H19 65° | 0.34 |
| 4 | C1-C2-N4-N5 166°; C2-N4-N5-C6 82°; C6-C7-O8-H19 -61° | 0.76 |
| 5 | C1-C2-N4-N5 165°; C2-N4-N5-C6 84°; C6-C7-O8-H19 173° | 1.04 |

## CC(=O)NN1C[C@H](S)CC1=O

| conformer | shape | energy above the lowest (kcal/mol) |
| --- | --- | --- |
| 1 | C1-C2-N4-N5 170°; C2-N4-N5-C6 88°; C6-C7-S8-H19 -46° | 0.00 |
| 2 | C1-C2-N4-N5 166°; C2-N4-N5-C6 83°; C6-C7-S8-H19 69° | 0.39 |
| 3 | C1-C2-N4-N5 165°; C2-N4-N5-C6 83°; C6-C7-S8-H19 169° | 0.53 |
| 4 | C1-C2-N4-N5 -166°; C2-N4-N5-C6 -82°; C6-C7-S8-H19 -64° | 0.99 |
| 5 | C1-C2-N4-N5 -166°; C2-N4-N5-C6 -79°; C6-C7-S8-H19 170° | 1.09 |

## CC(=O)NN1C[C@H]([N+](=O)[O-])CC1=O

| conformer | shape | energy above the lowest (kcal/mol) |
| --- | --- | --- |
| 1 | C1-C2-N4-N5 -165°; C2-N4-N5-C6 -82°; C6-C7-N8-O9 71° | 0.00 |
| 2 | C1-C2-N4-N5 166°; C2-N4-N5-C6 82°; C6-C7-N8-O9 37° | 1.15 |
| 3 | C1-C2-N4-N5 -167°; C2-N4-N5-C6 -79°; C6-C7-N8-O9 -61° | 1.69 |
| 4 | C1-C2-N4-N5 167°; C2-N4-N5-C6 76°; C6-C7-N8-O9 71° | 2.11 |

## CC(=O)NN1CCCC1=O

| conformer | shape | energy above the lowest (kcal/mol) |
| --- | --- | --- |
| 1 | C1-C2-N4-N5 -165°; C2-N4-N5-C6 -83° | 0.00 |
| 2 | C1-C2-N4-N5 169°; C2-N4-N5-C6 82° | 0.19 |
| 3 | C1-C2-N4-N5 167°; C2-N4-N5-C6 77° | 0.52 |
| 4 | C1-C2-N4-N5 -165°; C2-N4-N5-C6 -81° | 0.68 |
| 5 | C1-C2-N4-N5 18°; C2-N4-N5-C6 -121° | 1.90 |

## CC(=O)O[C@H]1CC(=O)N(C2CC2)C1

| conformer | shape | energy above the lowest (kcal/mol) |
| --- | --- | --- |
| 1 | C1-C2-O4-C5 -179°; C2-O4-C5-C6 170°; C7-N9-C10-C11 59° | 0.00 |
| 2 | C1-C2-O4-C5 -179°; C2-O4-C5-C6 169°; C7-N9-C10-C11 -120° | 0.56 |
| 3 | C1-C2-O4-C5 -177°; C2-O4-C5-C6 173°; C7-N9-C10-C11 -128° | 0.68 |
| 4 | C1-C2-O4-C5 -179°; C2-O4-C5-C6 81°; C7-N9-C10-C11 -119° | 0.93 |
| 5 | C1-C2-O4-C5 179°; C2-O4-C5-C6 76°; C7-N9-C10-C11 -132° | 1.02 |